**Computed reaction enthalpies from bond strengths (gas phase, 298.15 K, bond dissociation enthalpies in kJ/mol, ±2 kJ/mol)**

Nc1ccc(COB(O)O)cc1 + N → NN + OB(O)OCc1ccccc1
Broken: N-C in Nc1ccc(COB(O)O)cc1 436.4, N-H in N 448.6
Formed: N-N in NN 273.5, C-H in OB(O)OCc1ccccc1 470.6
ΔH = 885.0 - 744.1 = 140.9 kJ/mol